**Reaction energies, computed (isolated molecules, 298.15 K, from a machine-learned potential, ±0.6 kcal/mol)**

reaction: type, heat of reaction (kcal/mol)
COCC1CCN=N1 + ClCl (chlorine) ⇌ COCC1N=NCC1Cl + Cl (hydrogen chloride): chlorination of a saturated carbon, -29.3
COCC1CCN=N1 + ClCl (chlorine) ⇌ COCC1CC(Cl)N=N1 + Cl (hydrogen chloride): chlorination of a saturated carbon, -28.8
COCC1CCN=N1 + C (methane) ⇌ CC1CCN=N1 + COC (dimethyl ether): exchange of groups with methane, 5.4